## Computed electron affinities of radicals (isolated molecules, 298.15 K, machine-learned potential, ±2 kJ/mol)

radical	anion	electron affinity (kJ/mol)
CC(C)(C)c1cccc(C(=O)[CH]N)c1	CC(C)(C)c1cccc(C(=O)[CH-]N)c1	133.2
CC(C)(C)c1cccc(C(=O)C[NH])c1	CC(C)(C)c1cccc(C(=O)C[NH-])c1	144.1
CC(=O)[C](O)c1ccc(Cl)cc1	CC(=O)[C-](O)c1ccc(Cl)cc1	185.4
[CH2]C(=O)c1ccc2cc(N(C)C)oc2c1	[CH2-]C(=O)c1ccc2cc(N(C)C)oc2c1	189.8
[CH2]C(=O)C(O)c1ccc(Cl)cc1	[CH2-]C(=O)C(O)c1ccc(Cl)cc1	248.7
COC(=O)c1cc(Cl)cc([NH])n1	COC(=O)c1cc(Cl)cc([NH-])n1	251.5
CN(C)COC(=O)[CH]C(F)(F)F	CN(C)COC(=O)[CH-]C(F)(F)F	270.5
CC(=O)C([O])c1ccc(Cl)cc1	CC(=O)C([O-])c1ccc(Cl)cc1	273.0
[S]c1cccc(Br)n1	[S-]c1cccc(Br)n1	284.0
C#Cc1ccc2c(C([NH])=O)c[nH]c2c1	C#Cc1ccc2c(C([NH-])=O)c[nH]c2c1	290.6
C#Cc1ccc2c(c1)[N]C=C2C(N)=O	C#Cc1ccc2c(C(N)=O)c[n-]c2c1	306.6
[C]#Cc1ccc2c(C(N)=O)c[nH]c2c1	[C-]#Cc1ccc2c(C(N)=O)c[nH]c2c1	312.7